## Computed bond dissociation enthalpy by substituent (gas phase, 298.15 K, ±0.03 eV)

substituent	molecule	product	bond dissociation enthalpy (eV)
cyclobutyl	Cc1ccc(C(C=O)CC2CCC2)cc1	Cc1ccc(C([C]=O)CC2CCC2)cc1 + [H]	3.895
dimethylphosphino	Cc1ccc(C(C=O)CP(C)C)cc1	Cc1ccc(C([C]=O)CP(C)C)cc1 + [H]	3.897
isopropenyl	C=C(C)CC(C=O)c1ccc(C)cc1	C=C(C)CC([C]=O)c1ccc(C)cc1 + [H]	3.897
H	Cc1ccc(C(C)C=O)cc1	Cc1ccc(C(C)[C]=O)cc1 + [H]	3.903
dihydroxyboryl	Cc1ccc(C(C=O)CB(O)O)cc1	Cc1ccc(C([C]=O)CB(O)O)cc1 + [H]	3.914
methoxycarbonyl	COC(=O)CC(C=O)c1ccc(C)cc1	COC(=O)CC([C]=O)c1ccc(C)cc1 + [H]	3.940
nitro	Cc1ccc(C(C=O)C[N+](=O)[O-])cc1	Cc1ccc(C([C]=O)C[N+](=O)[O-])cc1 + [H]	3.955

substituent	molecule	product	bond dissociation enthalpy (eV)
vinyl	C=Cc1ccc2ccc(-c3ccccc3)nc2c1	C=Cc1[c]cc2ccc(-c3ccccc3)nc2c1 + [H]	4.859
ethyl	CCc1ccc2ccc(-c3ccccc3)nc2c1	CCc1[c]cc2ccc(-c3ccccc3)nc2c1 + [H]	4.888
methyl	Cc1ccc2ccc(-c3ccccc3)nc2c1	Cc1[c]cc2ccc(-c3ccccc3)nc2c1 + [H]	4.892
aminomethyl	NCc1ccc2ccc(-c3ccccc3)nc2c1	NCc1[c]cc2ccc(-c3ccccc3)nc2c1 + [H]	4.897
H	c1ccc(-c2ccc3ccccc3n2)cc1	[c]1ccc2nc(-c3ccccc3)ccc2c1 + [H]	4.902
amino	Nc1ccc2ccc(-c3ccccc3)nc2c1	Nc1[c]cc2ccc(-c3ccccc3)nc2c1 + [H]	4.915
mercapto	Sc1ccc2ccc(-c3ccccc3)nc2c1	Sc1[c]cc2ccc(-c3ccccc3)nc2c1 + [H]	4.917
methylthio	CSc1ccc2ccc(-c3ccccc3)nc2c1	CSc1[c]cc2ccc(-c3ccccc3)nc2c1 + [H]	4.927
hydroxymethyl	OCc1ccc2ccc(-c3ccccc3)nc2c1	OCc1[c]cc2ccc(-c3ccccc3)nc2c1 + [H]	4.933
ethynyl	C#Cc1ccc2ccc(-c3ccccc3)nc2c1	C#Cc1[c]cc2ccc(-c3ccccc3)nc2c1 + [H]	4.957
hydroxy	Oc1ccc2ccc(-c3ccccc3)nc2c1	Oc1[c]cc2ccc(-c3ccccc3)nc2c1 + [H]	4.959
bromo	Brc1ccc2ccc(-c3ccccc3)nc2c1	Brc1[c]cc2ccc(-c3ccccc3)nc2c1 + [H]	4.961
methoxy	COc1ccc2ccc(-c3ccccc3)nc2c1	COc1[c]cc2ccc(-c3ccccc3)nc2c1 + [H]	4.968
chloro	Clc1ccc2ccc(-c3ccccc3)nc2c1	Clc1[c]cc2ccc(-c3ccccc3)nc2c1 + [H]	4.978
cyano	N#Cc1ccc2ccc(-c3ccccc3)nc2c1	N#Cc1[c]cc2ccc(-c3ccccc3)nc2c1 + [H]	4.984
formyl	O=Cc1ccc2ccc(-c3ccccc3)nc2c1	O=Cc1[c]cc2ccc(-c3ccccc3)nc2c1 + [H]	4.987
fluoro	Fc1ccc2ccc(-c3ccccc3)nc2c1	Fc1[c]cc2ccc(-c3ccccc3)nc2c1 + [H]	5.005

substituent	molecule	product	bond dissociation enthalpy (eV)
4-nitrophenyl	CSCC(=O)CC(O)c1ccc([N+](=O)[O-])cc1	CSCC(=O)C[CH]c1ccc([N+](=O)[O-])cc1 + [OH]	3.687
cyano	CSCC(=O)CC(O)C#N	CSCC(=O)C[CH]C#N + [OH]	3.731
silyl	CSCC(=O)CC(O)[SiH3]	CSCC(=O)C[CH][SiH3] + [OH]	3.899
H	CSCC(=O)CCO	[CH2]CC(=O)CSC + [OH]	4.173
nitro	CSCC(=O)CC(O)[N+](=O)[O-]	CSCC(=O)C[CH][N+](=O)[O-] + [OH]	4.205
ethyl	CCC(O)CC(=O)CSC	CC[CH]CC(=O)CSC + [OH]	4.272